# Effects of one substituent, calculated (gas phase, 298.15 K, ±3 kJ/mol)

## Bond dissociation enthalpy

| substituent | molecule | product | bond dissociation enthalpy (kJ/mol) |
| --- | --- | --- | --- |
| phenyl | O=C(O)c1cc2cccc(-c3ccccc3)c2[nH]1 | O=C(O)c1[c]c2cccc(-c3ccccc3)c2[nH]1 + [H] | 504.8 |
| vinyl | C=Cc1cccc2cc(C(=O)O)[nH]c12 | C=Cc1cccc2[c]c(C(=O)O)[nH]c12 + [H] | 505.3 |
| hydroxy | O=C(O)c1cc2cccc(O)c2[nH]1 | O=C(O)c1[c]c2cccc(O)c2[nH]1 + [H] | 505.5 |
| fluoro | O=C(O)c1cc2cccc(F)c2[nH]1 | O=C(O)c1[c]c2cccc(F)c2[nH]1 + [H] | 506.3 |
| cyano | N#Cc1cccc2cc(C(=O)O)[nH]c12 | N#Cc1cccc2[c]c(C(=O)O)[nH]c12 + [H] | 507.0 |

## Deprotonation enthalpy

| substituent | molecule | product | deprotonation enthalpy (kJ/mol) |
| --- | --- | --- | --- |
| ethynyl | C#CCC(=O)Nc1cccc([N+](=O)[O-])c1 | C#C[CH-]C(=O)Nc1cccc([N+](=O)[O-])c1 | 1423.5 |
| acetamido | CC(=O)NCC(=O)Nc1cccc([N+](=O)[O-])c1 | CC(=O)N[CH-]C(=O)Nc1cccc([N+](=O)[O-])c1 | 1469.5 |
| cyclopropyl | O=C(CC1CC1)Nc1cccc([N+](=O)[O-])c1 | O=C([CH-]C1CC1)Nc1cccc([N+](=O)[O-])c1 | 1493.3 |
| fluoro | O=C(CF)Nc1cccc([N+](=O)[O-])c1 | O=C([CH-]F)Nc1cccc([N+](=O)[O-])c1 | 1496.8 |
| aminomethyl | NCCC(=O)Nc1cccc([N+](=O)[O-])c1 | NC[CH-]C(=O)Nc1cccc([N+](=O)[O-])c1 | 1498.9 |